**Reaction enthalpies from bond strengths (computed, isolated molecules, 298.15 K, bond dissociation enthalpies in kcal/mol, ±0.5 kcal/mol)**

CC(=O)Nc1cc(C(N)=O)no1 + O (water) → CC(=O)NO + NC(=O)c1ccon1: ΔH 46.4 kcal/mol
  broken: N-C in CC(=O)Nc1cc(C(N)=O)no1 117.7, O-H in O (water) 118.6
  formed: N-O in CC(=O)NO 70.3, C-H in NC(=O)c1ccon1 119.6

OC1CCCC1Cl + ClCl (chlorine) → OC1CCCC1(Cl)Cl + Cl (hydrogen chloride): ΔH -29.4 kcal/mol
  broken: C-H in OC1CCCC1Cl 95.4, Cl-Cl in ClCl (chlorine) 57.8
  formed: C-Cl in OC1CCCC1(Cl)Cl 79.6, H-Cl in Cl (hydrogen chloride) 103.0